**Geometry, calculated (isolated molecules, Å, at the energy minimum)**

C#C/C(O)=C\C(=O)Cc1ccncc1, C11H9NO2:

23
C11H9NO2
C 1.174 -0.841 -0.658
C 0.181 1.455 2.076
H 1.610 -0.734 0.326
H -3.543 0.877 1.687
C 0.748 -2.390 -2.533
H 0.012 -3.147 -4.540
C -0.330 1.429 0.783
H 1.571 1.804 -0.119
C -1.700 1.214 0.641
C -2.478 1.043 1.777
O -0.025 0.303 -2.356
C 0.369 -2.822 -3.594
H 1.236 1.618 2.250
O 1.902 -3.049 -0.591
N -1.994 1.069 3.024
H 0.190 2.404 -1.059
H -2.151 1.176 -0.341
C 0.547 1.591 -0.430
C 1.265 -2.047 -1.249
H 1.876 -3.839 -1.138
C -0.682 1.272 3.151
C 0.523 0.323 -1.271
H -0.300 1.291 4.163

Rotational constants (GHz): 1.357, 0.361, 0.338

C#CCC(=O)/C=C(/O)C=O, C7H6O3:

16
C7H6O3
H -2.715 -0.983 0.652
H -2.600 0.581 -0.154
C -0.775 -0.124 0.681
C -2.105 -0.385 -0.022
H 0.011 0.737 -1.172
H -1.680 -2.052 -3.326
O 2.402 1.343 -0.576
C 2.110 0.459 1.595
C 1.529 0.763 0.254
C 0.271 0.491 -0.151
C -1.958 -1.036 -1.319
O -0.660 -0.391 1.861
H 1.478 -0.026 2.338
H 3.228 1.429 -0.070
O 3.269 0.767 1.794
C -1.805 -1.573 -2.386

Rotational constants (GHz): 2.608, 0.723, 0.599

C#CCC(=O)/C=C(\O)CC=C, C9H10O2:

21
C9H10O2
H 1.243 -2.844 -1.928
H -2.151 1.806 0.823
H -2.153 -0.650 -1.728
C 2.869 -1.885 0.665
O -1.202 -1.976 -1.836
H 0.424 -3.561 -0.563
C -0.073 2.302 0.733
H 0.578 -0.130 0.243
H 0.993 2.860 2.462
C 1.964 -2.224 -0.054
C -0.244 -0.376 -0.408
C -1.265 0.513 -0.580
H -0.771 2.373 2.719
C 0.869 -2.633 -0.926
H -1.663 2.564 -0.677
C 0.058 2.522 2.040
C -1.344 1.852 0.088
O -2.304 0.261 -1.359
H 0.776 2.456 0.077
C -0.272 -1.638 -1.090
H 3.667 -1.593 1.300

Rotational constants (GHz): 1.298, 0.779, 0.498

C#CCC(=O)/C=C(\O)OC, C7H8O3:

18
C7H8O3
O 0.742 -2.531 0.150
O -0.655 0.558 2.413
C 0.967 -2.345 -1.246
C 0.017 -0.246 0.310
C -0.464 0.753 1.196
C 0.288 -1.495 0.831
H 1.353 -3.292 -1.605
C -0.585 2.369 -0.747
H -1.802 2.370 0.965
H 0.158 -0.020 -0.731
C -0.772 2.152 0.682
H 0.035 -2.104 -1.753
O 0.119 -1.785 2.087
H -0.145 2.839 1.253
H 1.698 -1.557 -1.414
H -0.299 2.715 -2.969
C -0.430 2.546 -1.929
H -0.226 -0.927 2.504

Rotational constants (GHz): 1.884, 0.918, 0.622

C#CCC(=O)/C=C(/O)P(C)C, C8H11O2P:

22
C8H11O2P
H -0.201 1.014 -1.816
H 1.013 -1.005 3.184
H 3.256 -1.131 0.988
H -3.015 0.035 -1.935
P 0.779 -1.539 0.849
C -0.293 0.355 -0.964
H 2.722 -2.632 1.729
H -3.656 0.667 -0.421
C 0.801 -0.314 -0.532
H 1.532 0.378 2.200
C -1.596 0.157 -0.357
C -2.621 2.065 -1.612
C 2.575 -1.979 0.869
H 2.848 -2.560 -0.013
H -0.202 0.025 2.415
O -1.766 -0.469 0.679
C -2.808 0.712 -1.101
H 2.659 -0.611 -0.827
H -2.303 4.174 -2.379
C 0.785 -0.410 2.300
C -2.449 3.186 -2.020
O 1.942 -0.119 -1.236

Rotational constants (GHz): 1.913, 0.519, 0.452

C#CCC(=O)/C=C(\O)P(C)C, C8H11O2P:

22
C8H11O2P
H 0.680 -0.713 0.410
H 2.953 1.340 2.200
C 3.409 -1.580 0.952
C -2.973 0.254 -1.572
C -1.302 -1.915 -0.880
H -0.749 -2.473 -0.126
C 3.098 -0.421 1.062
H -3.399 1.207 -1.269
C -0.978 0.616 0.307
H -2.212 0.424 -2.333
H -0.657 2.404 0.730
C 2.722 0.981 1.197
P -2.292 -0.589 -0.091
O 0.925 2.501 1.096
O -1.437 1.853 0.446
H -1.998 -2.605 -1.357
C 1.258 1.317 0.941
H 3.690 -2.599 0.860
H -0.610 -1.529 -1.629
H -3.768 -0.364 -1.988
C 0.334 0.298 0.534
H 3.306 1.595 0.510

Rotational constants (GHz): 1.476, 0.564, 0.427